# Proton affinities, computed (isolated molecules, 298.15 K, machine-learned potential, ±2 kJ/mol)

## CSC1CCCC(C(C)(C)C)N1

ion formed: atom | proton affinity (kJ/mol)
CSC1CCCC(C(C)(C)C)[NH2+]1: N | 970

## CSC1CCCC(C(C)=O)N1

CSC1CCCC(C(C)=O)[NH2+]1: N | 948

## CSC1CCCC(C(C)C)N1

CSC1CCCC(C(C)C)[NH2+]1: N | 964

## CSC1CCCC(C(F)(F)F)N1

CSC1CCCC(C(F)(F)F)[NH2+]1: N | 913
C[SH+]C1CCCC(C(F)(F)F)N1: S | 835

## CSC1CCCC(C)N1

CSC1CCCC(C)[NH2+]1: N | 958

## CSC1CCCC(C2CC2)N1

CSC1CCCC(C2CC2)[NH2+]1: N | 961

## CSC1CCCC(C=O)N1

CSC1CCCC(C=O)[NH2+]1: N | 932
C[SH+]C1CCCC(C=O)N1: S | 840

## CSC1CCCC(CO)N1

CSC1CCCC(CO)[NH2+]1: N | 962
C[SH+]C1CCCC(CO)N1: S | 867